Calculated positions (Å) and forces (kcal/mol/Å, ±0.2), distorted molecules. Atoms in the order of the SMILES, hydrogens last

## C=C/C=C(/C(=O)c1ccco1)[Si](C)(C)C

Energy above the relaxed shape: 134.8 kcal/mol

atom,x (Å),y (Å),z (Å),Fx (kcal/mol/Å),Fy (kcal/mol/Å),Fz (kcal/mol/Å)
C1,-1.856,-3.209,0.888,-28.8,-26.8,-21.7
C2,-0.935,-2.281,0.797,75.8,-46.5,96.1
C3,-0.976,-1.274,-0.099,75.1,124.6,-100.8
C4,0.150,-0.360,-0.282,-89.4,-27.4,-18.9
C5,0.057,0.622,-1.427,-188.4,-37.2,166.3
O6,0.751,0.751,-2.282,193.8,17.9,-190.3
C7,-1.183,1.401,-1.456,-47.1,48.4,-83.1
C8,-2.307,1.514,-0.781,-48.7,31.1,77.6
C9,-3.211,2.559,-1.405,32.3,-65.1,43.8
C10,-2.640,2.870,-2.552,23.1,5.1,-77.2
O11,-1.488,2.179,-2.708,50.9,-13.6,21.4
Si12,1.666,-0.095,0.634,-14.8,-52.0,77.3
C13,1.211,0.108,2.489,226.2,-365.1,-28.9
C14,2.615,1.310,0.184,-66.8,81.1,-80.2
C15,2.668,-1.583,0.328,101.2,-23.8,-3.6
H16,-2.613,-3.306,0.152,-19.6,15.1,-15.3
H17,-1.882,-4.074,1.467,14.7,-21.4,34.0
H18,0.027,-2.357,1.495,-53.5,7.2,-33.5
H19,-1.727,-1.208,-0.931,8.0,-5.7,28.3
H20,-2.378,1.074,0.269,-8.6,16.5,-38.8
H21,-4.139,2.777,-1.016,-38.4,17.3,13.5
H22,-2.912,3.462,-3.537,9.5,-26.8,60.2
H23,2.224,0.051,3.007,-33.4,19.2,-6.4
H24,0.673,-0.900,2.900,23.9,56.8,-23.9
H25,0.692,0.786,2.560,-210.1,292.1,50.4
H26,2.992,1.122,-0.881,-8.7,22.5,33.6
H27,1.895,2.342,0.311,44.7,-62.4,-20.3
H28,3.346,1.476,0.866,58.7,7.4,41.6
H29,2.420,-2.596,0.634,-24.3,-0.8,-10.5
H30,3.708,-1.605,0.944,-43.3,18.8,-31.4
H31,3.004,-1.565,-0.786,-14.0,-6.7,40.9

## C[C@H](CC1CC1)OC(=O)Cc1ccc(Cl)cc1

Energy above the relaxed shape: 165.9 kcal/mol

atom,x (Å),y (Å),z (Å),Fx (kcal/mol/Å),Fy (kcal/mol/Å),Fz (kcal/mol/Å)
C1,0.707,1.794,-3.284,83.2,134.0,129.7
C2,0.096,1.448,-1.929,24.2,74.4,-8.3
C3,0.294,2.461,-0.755,133.8,-182.6,59.8
C4,-0.445,2.145,0.492,143.9,-14.3,80.2
C5,0.285,1.069,1.625,-59.4,51.6,-44.1
C6,-0.041,2.670,1.877,243.5,-78.7,-156.8
O7,0.566,0.266,-1.554,15.7,-128.6,24.6
C8,-0.167,-0.850,-1.953,-14.7,37.2,20.7
O9,-1.150,-0.792,-2.632,-11.4,17.3,-20.2
C10,0.215,-2.120,-1.376,152.4,-35.7,54.6
C11,-0.035,-2.358,0.178,-153.9,37.2,-138.1
C12,0.833,-2.417,1.153,125.5,-22.8,-61.7
C13,0.483,-2.610,2.391,-71.5,27.3,154.6
C14,-0.866,-2.440,2.839,19.8,-10.7,-134.9
Cl15,-1.127,-2.638,4.447,-25.5,0.9,45.0
C16,-1.880,-2.276,1.733,75.7,-15.9,42.7
C17,-1.539,-2.276,0.397,166.3,-17.8,127.5
H18,0.538,1.158,-4.002,-32.6,-69.8,-89.4
H19,1.831,1.834,-3.077,-26.2,-9.9,-10.4
H20,0.541,2.899,-3.422,-10.3,-27.5,-18.5
H21,-0.903,1.402,-2.093,-78.4,-6.9,-7.4
H22,0.165,3.294,-1.146,-38.9,185.8,-69.4
H23,1.512,2.460,-0.486,-66.3,-1.7,-15.5
H24,-1.395,2.132,0.352,-141.1,-15.3,-12.0
H25,-0.511,0.500,2.187,32.7,-1.7,-24.8
H26,1.236,0.603,1.084,-47.8,30.7,45.4
H27,1.144,3.182,1.912,-87.7,-20.9,-5.4
H28,-0.625,3.045,2.522,-103.5,47.1,110.9
H29,1.486,-2.097,-1.417,-72.6,-5.1,-2.8
H30,-0.063,-2.957,-2.009,-9.2,3.5,4.2
H31,1.948,-2.547,0.965,-34.2,13.8,-5.5
H32,1.191,-2.538,3.217,4.2,-14.6,-9.0
H33,-2.844,-2.178,2.032,-65.9,6.5,18.6
H34,-2.193,-2.134,-0.317,-69.7,13.1,-84.4